Molecules relaxed and distorted, calculated positions (Å). Atoms in the order of the SMILES, hydrogens last

# CSCOCCCl

0.322 eV higher:
atom x y z
C1 -2.160 -1.103 0.477
S2 -1.494 -0.986 -1.193
C3 0.232 -1.341 -0.797
O4 0.780 -0.498 0.015
C5 1.043 0.849 -0.482
C6 1.421 1.801 0.619
Cl7 0.044 2.113 1.709
H8 -1.693 -0.361 1.119
H9 -3.227 -0.907 0.411
H10 -2.002 -2.101 0.881
H11 0.759 -1.380 -1.754
H12 0.296 -2.309 -0.307
H13 1.866 0.801 -1.206
H14 0.143 1.198 -0.994
H15 1.721 2.758 0.205
H16 2.222 1.392 1.228

Relaxed:
atom x y z
C1 -2.160 -1.103 0.477
S2 -1.494 -0.986 -1.193
C3 0.232 -1.341 -0.797
O4 0.829 -0.425 0.086
C5 1.043 0.849 -0.482
C6 1.421 1.801 0.619
Cl7 0.044 2.113 1.709
H8 -1.693 -0.361 1.119
H9 -3.227 -0.907 0.411
H10 -2.002 -2.101 0.881
H11 0.759 -1.380 -1.754
H12 0.296 -2.309 -0.307
H13 1.866 0.801 -1.206
H14 0.143 1.198 -0.994
H15 1.721 2.758 0.205
H16 2.222 1.392 1.228

# O=C(/C=C\CO)c1ccncc1

Relaxed:
atom x y z
O1 1.610 -0.397 0.265
C2 0.404 -0.197 0.275
C3 -0.306 0.267 1.484
C4 0.292 0.941 2.480
C5 1.746 1.337 2.517
O6 2.581 0.242 2.834
C7 -0.396 -0.448 -0.964
C8 0.169 -1.200 -1.990
C9 -0.575 -1.425 -3.139
N10 -1.811 -0.951 -3.327
C11 -2.338 -0.221 -2.344
C12 -1.681 0.053 -1.149
H13 -1.360 0.038 1.557
H14 -0.316 1.212 3.334
H15 2.032 1.780 1.560
H16 1.900 2.080 3.295
H17 2.552 -0.326 2.055
H18 1.168 -1.596 -1.881
H19 -0.167 -2.014 -3.950
H20 -3.335 0.162 -2.515
H21 -2.165 0.660 -0.398

1.670 eV higher:
atom x y z
O1 1.646 -0.417 0.261
C2 0.447 -0.197 0.330
C3 -0.301 0.173 1.458
C4 0.235 0.939 2.485
C5 1.728 1.305 2.568
O6 2.538 0.309 2.819
C7 -0.358 -0.471 -0.933
C8 0.107 -1.189 -2.045
C9 -0.567 -1.424 -3.136
N10 -1.826 -1.009 -3.414
C11 -2.313 -0.197 -2.342
C12 -1.707 -0.003 -1.149
H13 -1.329 0.015 1.605
H14 -0.330 1.201 3.275
H15 1.998 1.916 1.510
H16 1.860 2.033 3.326
H17 2.648 -0.287 2.016
H18 1.113 -1.631 -1.897
H19 -0.099 -2.024 -3.953
H20 -3.359 0.149 -2.487
H21 -2.153 0.734 -0.439

# C=C(/C=C/B(O)O)C(F)F

Relaxed:
atom x y z
C1 -1.965 -0.311 -1.816
C2 -1.151 0.264 -0.921
C3 -0.097 -0.492 -0.249
C4 0.776 -0.024 0.658
B5 1.849 -0.949 1.303
O6 2.737 -0.514 2.248
O7 1.917 -2.254 0.920
C8 -1.354 1.717 -0.622
F9 -0.236 2.438 -0.915
F10 -1.607 1.916 0.700
H11 -2.745 0.251 -2.313
H12 -1.864 -1.356 -2.068
H13 -0.038 -1.538 -0.532
H14 0.718 1.022 0.940
H15 2.632 0.413 2.466
H16 2.609 -2.725 1.387
H17 -2.182 2.143 -1.187

0.649 eV higher:
atom x y z
C1 -1.965 -0.311 -1.816
C2 -1.151 0.264 -0.921
C3 -0.091 -0.618 -0.283
C4 0.776 -0.024 0.658
B5 1.849 -0.949 1.303
O6 2.737 -0.514 2.248
O7 1.917 -2.254 0.920
C8 -1.354 1.717 -0.622
F9 -0.236 2.438 -0.915
F10 -1.607 1.916 0.700
H11 -2.745 0.251 -2.313
H12 -1.864 -1.356 -2.068
H13 -0.038 -1.538 -0.532
H14 0.718 1.022 0.940
H15 2.632 0.413 2.466
H16 2.609 -2.725 1.387
H17 -2.182 2.143 -1.187

# O=C=C/C=C\c1ccco1

Relaxed:
atom x y z
O1 2.699 -2.566 2.933
C2 2.039 -1.947 2.208
C3 1.285 -1.243 1.380
C4 1.175 0.198 1.506
C5 0.441 1.024 0.735
C6 -0.406 0.699 -0.384
C7 -1.168 1.504 -1.181
C8 -1.803 0.654 -2.136
C9 -1.386 -0.603 -1.854
O10 -0.535 -0.600 -0.791
H11 0.764 -1.797 0.616
H12 1.747 0.651 2.305
H13 0.472 2.080 0.964
H14 -1.258 2.572 -1.090
H15 -2.477 0.938 -2.925
H16 -1.588 -1.564 -2.288

1.386 eV higher:
atom x y z
O1 2.656 -2.557 2.891
C2 2.052 -1.927 2.204
C3 1.352 -1.221 1.376
C4 1.127 0.208 1.565
C5 0.472 1.031 0.750
C6 -0.387 0.787 -0.412
C7 -1.223 1.522 -1.233
C8 -1.760 0.700 -2.062
C9 -1.373 -0.585 -1.890
O10 -0.542 -0.622 -0.751
H11 0.752 -1.793 0.608
H12 1.739 0.697 2.276
H13 0.455 2.070 0.949
H14 -1.262 2.548 -1.078
H15 -2.450 0.878 -2.991
H16 -1.546 -1.571 -2.307

# C=C[C@@H](O/C=C\S)c1ccc(C#N)cc1

7.192 eV higher:
atom x y z
C1 2.069 -0.629 2.981
C2 0.909 -0.714 2.056
C3 0.763 -0.975 0.697
O4 -0.352 -1.823 0.679
C5 -0.457 -2.483 -0.529
C6 -1.662 -2.819 -0.978
S7 -3.267 -2.934 0.064
C8 0.446 0.284 -0.113
C9 1.475 1.281 -0.392
C10 1.126 2.313 -1.104
C11 -0.176 2.666 -1.141
C12 -0.611 3.830 -2.019
N13 -0.803 4.837 -2.417
C14 -1.436 1.730 -0.890
C15 -0.924 0.599 -0.297
H16 3.093 -1.109 2.168
H17 2.306 -0.512 4.001
H18 0.038 -0.173 2.556
H19 1.770 -1.372 0.096
H20 0.393 -2.315 -1.261
H21 -1.992 -3.478 -1.709
H22 -2.667 -2.464 1.115
H23 2.407 0.825 -0.296
H24 1.724 3.035 -1.137
H25 -2.234 2.255 -1.355
H26 -1.738 -0.041 -0.309

Relaxed:
atom x y z
C1 2.129 -0.790 2.744
C2 0.946 -0.630 2.159
C3 0.702 -0.926 0.712
O4 -0.353 -1.880 0.653
C5 -0.541 -2.431 -0.583
C6 -1.724 -2.932 -0.940
S7 -3.173 -2.902 0.040
C8 0.350 0.338 -0.046
C9 1.369 1.217 -0.410
C10 1.079 2.402 -1.069
C11 -0.249 2.713 -1.370
C12 -0.559 3.935 -2.053
N13 -0.809 4.923 -2.604
C14 -1.274 1.838 -1.010
C15 -0.972 0.654 -0.349
H16 2.980 -1.176 2.196
H17 2.280 -0.541 3.785
H18 0.095 -0.245 2.708
H19 1.608 -1.364 0.277
H20 0.323 -2.472 -1.233
H21 -1.830 -3.405 -1.904
H22 -2.577 -2.444 1.146
H23 2.396 0.977 -0.170
H24 1.867 3.083 -1.352
H25 -2.297 2.086 -1.251
H26 -1.766 -0.029 -0.080

# CO[C@@H](Br)CS(C)(=O)=O

0.447 eV higher:
atom x y z
C1 0.718 0.327 2.408
O2 0.018 0.445 1.133
C3 -0.687 -0.639 0.815
Br4 -2.341 -0.958 1.943
C5 -1.202 -0.454 -0.615
S6 0.182 -0.507 -1.767
C7 0.876 1.116 -1.746
O8 1.110 -1.401 -1.297
O9 -0.445 -0.709 -3.088
H10 -0.001 0.151 3.257
H11 1.356 -0.585 2.320
H12 1.318 1.189 2.554
H13 -0.130 -1.536 0.948
H14 -1.759 0.489 -0.710
H15 -1.818 -1.275 -0.901
H16 1.205 1.324 -0.752
H17 0.072 1.844 -2.087
H18 1.678 1.089 -2.437

Relaxed:
atom x y z
C1 0.704 0.303 2.409
O2 -0.015 0.475 1.192
C3 -0.721 -0.633 0.809
Br4 -2.326 -0.906 1.956
C5 -1.201 -0.459 -0.609
S6 0.144 -0.494 -1.790
C7 0.848 1.123 -1.747
O8 1.120 -1.425 -1.298
O9 -0.449 -0.682 -3.080
H10 0.012 0.174 3.240
H11 1.363 -0.565 2.338
H12 1.291 1.203 2.550
H13 -0.155 -1.552 0.938
H14 -1.757 0.469 -0.732
H15 -1.830 -1.295 -0.908
H16 1.193 1.333 -0.742
H17 0.102 1.841 -2.075
H18 1.678 1.090 -2.450